# Geometry, calculated (gas phase, Å, at the energy minimum)

40
C13H20N4O2S
H -0.895 -1.609 -1.063
C -3.651 1.407 -2.367
H -0.323 -2.297 3.517
H 1.610 -1.036 4.219
C 0.651 -1.818 1.642
N -0.644 0.978 -2.898
C 0.799 -0.476 3.744
N 2.103 1.475 0.804
H -0.299 0.992 -3.848
H 3.007 3.399 3.242
H -4.010 1.071 -3.336
H 1.777 -2.029 -0.587
C -0.070 -1.419 2.922
H 0.242 0.001 4.550
N 2.648 2.516 1.437
C 1.602 -0.951 -0.562
H -2.980 2.254 -2.460
H 2.580 -0.470 -0.561
H 0.144 1.314 -0.995
C -1.403 -0.245 -2.693
H 1.622 -2.263 1.881
C 2.558 2.543 2.759
H -1.860 -0.594 -3.617
C 1.435 0.599 2.913
H -0.387 -2.176 -2.642
C 0.481 0.924 -1.952
C 0.860 -0.557 -1.838
S -2.784 0.084 -1.587
C -0.484 -1.289 -2.021
C 1.494 0.526 1.505
H 0.080 -2.572 1.098
H -4.488 1.633 -1.711
H -1.010 -0.927 2.659
H 1.499 -0.804 -2.691
N 1.981 1.627 3.543
H 1.298 1.553 -2.297
O -3.621 -1.084 -1.585
C 0.850 -0.604 0.736
H -0.153 -0.244 0.478
O -2.259 0.571 -0.338
SMILES: CS(=O)(=O)[C@@H]1C[C@H](C[C@H]2CCCc3ncnnc32)CN1

32
C9H17NO4S
O 0.418 -0.347 2.479
N -3.105 -1.739 1.214
O 2.312 2.584 -0.650
H -0.508 -1.698 0.543
C -0.539 -1.293 -1.557
O 2.402 -0.100 1.011
O 2.957 1.027 -2.117
H 2.273 1.658 3.202
C 0.781 0.805 -1.172
H -1.200 -0.802 -2.282
C -1.238 0.288 0.249
H 2.104 2.611 1.690
H -0.011 2.060 0.382
H -3.194 -1.324 -0.819
S 1.192 0.447 1.566
H 1.536 -1.197 -0.970
H -3.993 -2.221 1.254
C 2.087 1.561 -1.250
H -1.673 0.372 1.241
C 0.116 0.992 0.197
H 0.126 1.333 -1.878
H 0.698 2.392 2.794
H -1.903 0.814 -0.445
H 1.243 -0.703 -2.628
H -0.472 -2.342 -1.851
C -2.525 -1.838 -0.123
C -1.157 -1.177 -0.169
C 0.845 -0.656 -1.616
H -2.421 -2.870 -0.480
C 1.606 1.951 2.394
H -2.496 -2.187 1.889
H 3.737 1.597 -2.100
SMILES: CS(=O)(=O)[C@@H]1C[C@@H](CN)CC[C@@H]1C(=O)O